One bond to hydrogen stretched or pressed, calculated positions (bohr) and forces (hartree/bohr, ±0.00018). Atoms in the order of the SMILES, hydrogens last

molecule	bond	relaxed length (bohr)	length (bohr)	force on H, away from its neighbour (hartree/bohr)	energy above the relaxed shape (hartree)
C=C(/C=C\c1ccc(F)cc1)C(N)=O	C7–H20	2.039	1.794	0.1321	0.0143
COC[C@@H]1CC[C@H](CF)C1=O	C8–H23	2.055	2.672	-0.0876	0.0366
F/C=C\C=C\Br	C4–H9	2.042	1.880	0.0761	0.0057
CO/C(C[N+](=O)[O-])=N/CNC(C)=O	C12–H23	2.054	2.259	-0.0520	0.0059
CC/C=N\OC(=O)Cc1ccc(C)cc1	C1–H18	2.058	1.810	0.1253	0.0136
C=C/C(=C\CC)C1CC1	C2–H12	2.045	1.883	0.0748	0.0056

C=C(/C=C\c1ccc(F)cc1)C(N)=O:

atom x y z Fx Fy Fz
C1 5.643 -0.876 3.108 -0.0007 0.0004 -0.0006
C2 3.603 0.312 2.198 0.0002 -0.0001 0.0005
C3 1.335 0.712 3.762 -0.0005 0.0000 -0.0003
C4 -1.098 0.481 3.057 0.0002 0.0000 0.0000
C5 -2.099 -0.343 0.604 0.0006 -0.0005 0.0001
C6 -0.816 -2.044 -0.964 -0.0014 0.0014 0.0009
C7 -1.818 -2.765 -3.278 -0.0621 0.0821 0.0762
C8 -4.128 -1.781 -4.005 -0.0006 0.0016 0.0021
F9 -5.105 -2.471 -6.240 0.0002 -0.0002 -0.0003
C10 -5.479 -0.129 -2.497 -0.0004 0.0001 -0.0002
C11 -4.453 0.564 -0.184 -0.0005 0.0006 0.0002
C12 3.813 1.363 -0.444 0.0003 -0.0005 0.0000
N13 2.437 3.479 -0.890 -0.0003 0.0007 -0.0001
O14 5.222 0.445 -2.012 0.0002 0.0001 -0.0001
H15 5.672 -1.617 5.010 0.0000 -0.0002 0.0005
H16 7.284 -1.126 1.922 0.0004 -0.0001 -0.0001
H17 1.690 1.214 5.715 0.0001 0.0000 0.0002
H18 -2.516 0.934 4.464 0.0001 0.0001 0.0001
H19 0.971 -2.834 -0.370 -0.0001 -0.0001 -0.0002
H20 -0.957 -3.915 -4.352 0.0638 -0.0847 -0.0787
H21 -7.287 0.576 -3.127 0.0001 0.0000 0.0001
H22 -5.490 1.846 1.028 0.0002 -0.0003 -0.0002
H23 2.391 4.127 -2.671 0.0000 -0.0002 0.0000
H24 1.074 4.006 0.316 0.0000 -0.0001 0.0001

COC[C@@H]1CC[C@H](CF)C1=O:

atom x y z Fx Fy Fz
C1 -0.111 -1.259 -5.620 -0.0003 0.0001 -0.0006
O2 -0.342 -0.907 -2.989 0.0000 -0.0002 0.0002
C3 0.679 -2.970 -1.637 0.0002 -0.0001 0.0000
C4 0.542 -2.373 1.161 -0.0005 0.0007 -0.0002
C5 -2.110 -1.712 2.128 0.0009 -0.0002 0.0001
C6 -2.254 1.189 2.074 -0.0008 0.0011 -0.0009
C7 0.412 2.053 2.760 0.0065 0.0026 0.0027
C8 1.175 4.627 1.813 0.0648 0.0187 0.0204
F9 -0.316 6.462 2.961 0.0067 -0.0048 -0.0028
C10 2.110 -0.002 1.679 0.0015 -0.0002 -0.0003
O11 4.339 0.208 1.247 -0.0007 -0.0013 -0.0001
H12 1.873 -1.414 -6.174 0.0000 0.0000 0.0001
H13 -0.947 0.378 -6.536 0.0001 -0.0002 0.0001
H14 -1.108 -2.964 -6.232 0.0001 0.0002 0.0002
H15 2.656 -3.266 -2.177 -0.0001 0.0000 0.0000
H16 -0.388 -4.695 -2.062 0.0000 0.0000 0.0000
H17 1.392 -3.952 2.175 0.0002 -0.0003 0.0002
H18 -2.328 -2.384 4.064 -0.0001 0.0001 -0.0001
H19 -3.587 -2.580 0.990 -0.0002 0.0001 0.0000
H20 -3.675 1.936 3.356 0.0002 0.0001 -0.0001
H21 -2.700 1.823 0.166 -0.0001 -0.0002 0.0000
H22 0.668 1.998 4.814 -0.0003 -0.0002 0.0000
H23 3.731 5.153 2.387 -0.0834 -0.0182 -0.0198
H24 0.882 4.770 -0.221 0.0054 0.0021 0.0009

F/C=C\C=C\Br:

atom x y z Fx Fy Fz
F1 -3.847 -2.770 0.137 -0.0004 0.0001 0.0006
C2 -1.974 -2.540 -1.552 0.0006 0.0003 -0.0005
C3 -0.091 -0.906 -1.213 0.0013 0.0001 -0.0011
C4 0.123 0.750 0.960 0.0520 0.0036 -0.0507
C5 2.047 2.360 1.217 0.0014 0.0000 -0.0016
Br6 2.359 4.530 4.006 -0.0002 -0.0003 -0.0001
H7 -2.189 -3.793 -3.144 0.0001 -0.0001 -0.0001
H8 1.344 -0.840 -2.666 -0.0003 -0.0002 0.0001
H9 -1.218 0.663 2.275 -0.0543 -0.0036 0.0532
H10 3.561 2.550 -0.137 -0.0001 0.0001 0.0003

CO/C(C[N+](=O)[O-])=N/CNC(C)=O:

atom x y z Fx Fy Fz
C1 -1.020 -5.730 2.014 -0.0006 0.0004 0.0010
O2 0.155 -3.600 3.187 0.0000 -0.0003 -0.0001
C3 0.870 -1.740 1.614 0.0001 -0.0002 0.0000
C4 2.125 0.329 3.113 0.0001 -0.0007 0.0000
N5 4.924 -0.085 3.252 -0.0003 0.0000 -0.0003
O6 6.006 -0.641 1.290 0.0000 0.0000 0.0003
O7 5.935 0.225 5.296 0.0002 0.0001 0.0001
N8 0.451 -1.872 -0.736 -0.0003 -0.0001 0.0000
C9 1.290 0.147 -2.389 0.0003 0.0002 -0.0003
N10 -0.843 1.502 -3.415 0.0004 -0.0004 0.0002
C11 -1.981 3.354 -2.048 -0.0003 -0.0020 -0.0029
C12 -4.360 4.454 -3.162 -0.0121 -0.0205 -0.0392
O13 -1.107 4.117 -0.053 -0.0006 0.0006 0.0004
H14 -1.408 -7.043 3.540 0.0002 0.0004 -0.0004
H15 0.242 -6.564 0.627 0.0004 -0.0003 -0.0004
H16 -2.758 -5.159 1.078 0.0001 -0.0001 0.0000
H17 1.823 2.161 2.235 -0.0001 0.0003 0.0000
H18 1.443 0.325 5.042 0.0001 0.0003 0.0000
H19 2.321 -0.710 -3.945 -0.0002 0.0001 0.0001
H20 2.527 1.516 -1.484 0.0000 0.0000 0.0001
H21 -1.791 0.735 -4.868 0.0000 0.0004 0.0004
H22 -5.872 4.256 -1.783 -0.0007 -0.0009 -0.0017
H23 -4.972 3.471 -5.102 0.0138 0.0229 0.0446
H24 -4.058 6.461 -3.480 -0.0005 -0.0004 -0.0018

CC/C=N\OC(=O)Cc1ccc(C)cc1:

atom x y z Fx Fy Fz
C1 3.136 -2.767 1.137 0.1075 -0.0510 -0.0066
C2 5.203 -0.828 1.716 0.0017 -0.0002 0.0001
C3 4.966 0.177 4.351 -0.0003 0.0002 -0.0003
N4 3.431 1.855 5.158 0.0005 -0.0003 -0.0001
O5 1.996 2.775 3.077 -0.0003 -0.0003 0.0000
C6 -0.224 3.870 3.786 -0.0003 0.0000 -0.0004
O7 -0.983 4.048 5.904 0.0001 0.0001 0.0001
C8 -1.592 4.718 1.422 -0.0003 0.0005 0.0002
C9 -2.089 2.507 -0.306 0.0004 -0.0002 -0.0002
C10 -3.829 0.652 0.385 -0.0003 -0.0003 0.0001
C11 -4.220 -1.449 -1.139 0.0005 0.0002 -0.0003
C12 -2.887 -1.759 -3.394 -0.0005 -0.0004 0.0000
C13 -3.272 -4.068 -5.002 0.0001 -0.0001 0.0008
C14 -1.164 0.107 -4.084 0.0001 0.0008 0.0005
C15 -0.763 2.211 -2.557 -0.0005 -0.0009 -0.0002
H16 3.202 -4.338 2.465 0.0018 -0.0009 -0.0002
H17 3.379 -3.519 -0.762 0.0018 -0.0009 0.0000
H18 1.499 -2.001 1.234 -0.1131 0.0536 0.0069
H19 5.074 0.732 0.380 -0.0001 -0.0002 0.0001
H20 7.059 -1.692 1.512 0.0003 0.0003 0.0001
H21 6.145 -0.579 5.845 0.0001 -0.0001 0.0002
H22 -3.340 5.612 2.030 0.0003 -0.0002 -0.0001
H23 -0.430 6.119 0.458 -0.0001 -0.0001 0.0001
H24 -4.876 0.850 2.132 0.0001 0.0001 0.0000
H25 -5.580 -2.867 -0.572 -0.0001 0.0000 0.0000
H26 -2.760 -3.703 -6.959 0.0001 0.0001 -0.0004
H27 -2.106 -5.629 -4.328 -0.0001 0.0000 -0.0001
H28 -5.232 -4.690 -4.949 0.0000 0.0001 -0.0001
H29 -0.125 -0.080 -5.835 0.0001 -0.0001 -0.0001
H30 0.592 3.632 -3.122 0.0004 0.0003 -0.0001

C=C/C(=C\CC)C1CC1:

atom x y z Fx Fy Fz
C1 3.188 3.585 -1.783 -0.0006 0.0017 0.0012
C2 2.144 1.281 -1.735 -0.0240 0.0478 0.0467
C3 0.172 0.484 0.035 -0.0001 0.0018 0.0013
C4 -0.861 -1.839 -0.045 0.0000 -0.0004 -0.0003
C5 -0.250 -3.920 -1.868 0.0001 0.0004 0.0003
C6 1.616 -5.812 -0.734 0.0002 -0.0002 -0.0002
C7 -0.602 2.351 1.996 -0.0010 -0.0005 -0.0001
C8 -2.438 4.424 1.327 0.0003 0.0002 0.0008
C9 -3.210 2.346 3.105 0.0006 0.0006 -0.0003
H10 4.660 4.035 -3.124 0.0000 -0.0001 -0.0001
H11 2.592 5.062 -0.504 0.0002 0.0000 -0.0002
H12 2.763 -0.005 -2.963 0.0243 -0.0512 -0.0488
H13 -2.230 -2.310 1.405 0.0000 0.0000 0.0000
H14 -1.996 -4.903 -2.356 0.0000 0.0000 -0.0001
H15 0.505 -3.168 -3.628 0.0004 0.0003 -0.0003
H16 3.411 -4.890 -0.323 -0.0001 -0.0001 0.0002
H17 1.969 -7.376 -2.026 -0.0001 0.0002 0.0002
H18 0.890 -6.588 1.030 0.0001 0.0000 -0.0001
H19 0.900 2.911 3.268 0.0003 0.0001 0.0001
H20 -2.114 6.288 2.095 -0.0001 -0.0003 -0.0002
H21 -3.221 4.383 -0.556 -0.0001 -0.0001 -0.0003
H22 -3.400 2.798 5.084 0.0000 0.0002 0.0003
H23 -4.544 0.973 2.407 -0.0003 -0.0004 -0.0001